Computed acidities (isolated molecules, 298.15 K, machine-learned potential, ±0.5 kcal/mol)

NC(=O)c1ccc(O)s1

ion formed: atom | deprotonation enthalpy (kcal/mol)
- NC(=O)c1ccc([O-])s1: O | 323.9
- [NH-]C(=O)c1ccc(O)s1: N | 351.6

CC(=O)NCNC(=O)CS(C)(=O)=O

- CC(=O)NCNC(=O)[CH-]S(C)(=O)=O: C | 335.8
- CC(=O)NC[N-]C(=O)CS(C)(=O)=O: N | 336.7
- CC(=O)[N-]CNC(=O)CS(C)(=O)=O: N | 343.8
- [CH2-]S(=O)(=O)CC(=O)NCNC(C)=O: C | 352.6
- [CH2-]C(=O)NCNC(=O)CS(C)(=O)=O: C | 360.4

COC(=O)C1CCCCC1OC

- COC(=O)[C-]1CCCCC1OC: C | 369.2

NCc1ccc2ccccc2n1

- [NH-]Cc1ccc2ccccc2n1: N | 384.0

Cc1ccc(Cl)c(N)c1

- Cc1ccc(Cl)c([NH-])c1: N | 360.7